**Computed enthalpies of isomers of C4H8N2 (gas phase, 298.15 K, ±0.3 kcal/mol)**

{"isomer": "C[C@@H]1CCN=N1", "delta_h_relative_to_the_lowest_isomer_listed_kcal_per_mol": 0.0}
{"isomer": "NN1C=CCC1", "delta_h_relative_to_the_lowest_isomer_listed_kcal_per_mol": 12.7}
{"isomer": "C=CN1C[C@@H]1N", "delta_h_relative_to_the_lowest_isomer_listed_kcal_per_mol": 17.6}
{"isomer": "C=CC/N=N/C", "delta_h_relative_to_the_lowest_isomer_listed_kcal_per_mol": 22.2}
{"isomer": "CN(C)[C@@H]1C=N1", "delta_h_relative_to_the_lowest_isomer_listed_kcal_per_mol": 32.5}